Vibrations (calculated, isolated molecules, harmonic)

CO[C@H]1C=C[C@H](OC)C=C1, C8H12O2:

Vibrational wavenumbers, cm⁻¹: 41, 84, 98, 140, 158, 208, 274, 303, 373, 399, 462, 476, 533, 567, 709, 741, 766, 905, 926, 934, 957, 993, 1003, 1014, 1037, 1125, 1128, 1133, 1175, 1186, 1187, 1205, 1223, 1226, 1353, 1356, 1368, 1383, 1412, 1439, 1475, 1475, 1497, 1498, 1520, 1521, 1685, 1723, 3014, 3014, 3034, 3034, 3074, 3075, 3144, 3145, 3157, 3158, 3177, 3179
Zero-point energy: 5.121 eV
Entropy at 298.15 K (vibrations below 60 cm^-1 counted as 60): 409.4 J/(mol K)
Rotational constants (GHz): 3.032, 0.838, 0.801

O=C(/C=C\[C@@H](O)CCO)OC(F)(F)F, C7H9F3O4:

Vibrational wavenumbers, cm⁻¹: 22, 45, 54, 72, 99, 122, 172, 195, 222, 258, 270, 295, 368, 385, 398, 419, 450, 528, 532, 562, 589, 630, 711, 725, 775, 826, 842, 880, 911, 945, 978, 1007, 1021, 1093, 1123, 1127, 1156, 1207, 1232, 1246, 1250, 1264, 1292, 1293, 1326, 1345, 1386, 1445, 1448, 1464, 1476, 1532, 1682, 1823, 3022, 3056, 3071, 3103, 3115, 3165, 3214, 3773, 3864
Zero-point energy: 4.581 eV
Entropy at 298.15 K (vibrations below 60 cm^-1 counted as 60): 499.1 J/(mol K)
Rotational constants (GHz): 1.797, 0.265, 0.261